Proton affinities (calculated, isolated molecules, 298.15 K, ±2 kJ/mol):

NC(=O)c1nncc2nn[nH]c12

{"ion_formed": "NC(=O)c1n[nH+]cc2nn[nH]c12", "atom": "N", "proton_affinity_kj_per_mol": 896.1}
{"ion_formed": "NC(=O)c1[nH+]ncc2nn[nH]c12", "atom": "N", "proton_affinity_kj_per_mol": 856.9}
{"ion_formed": "NC(=O)c1nncc2[nH+]n[nH]c12", "atom": "N", "proton_affinity_kj_per_mol": 853.6}
{"ion_formed": "NC(=[OH+])c1nncc2nn[nH]c12", "atom": "O", "proton_affinity_kj_per_mol": 814.3}
{"ion_formed": "NC(=O)c1nncc2n[nH+][nH]c12", "atom": "N", "proton_affinity_kj_per_mol": 805.3}

NC(=O)c1nnco1

{"ion_formed": "NC(=O)c1[nH+]nco1", "atom": "N", "proton_affinity_kj_per_mol": 844.6}
{"ion_formed": "NC(=O)c1n[nH+]co1", "atom": "N", "proton_affinity_kj_per_mol": 830.6}
{"ion_formed": "NC(=[OH+])c1nnco1", "atom": "O", "proton_affinity_kj_per_mol": 825.3}

NC(=O)c1nncs1

{"ion_formed": "NC(=O)c1n[nH+]cs1", "atom": "N", "proton_affinity_kj_per_mol": 867.8}
{"ion_formed": "NC(=O)c1[nH+]ncs1", "atom": "N", "proton_affinity_kj_per_mol": 859.3}
{"ion_formed": "NC(=[OH+])c1nncs1", "atom": "O", "proton_affinity_kj_per_mol": 837.6}

NC(=O)c1nnnc2c(Sc3ccccc3)cccc12

{"ion_formed": "NC(=O)c1n[nH+]nc2c(Sc3ccccc3)cccc12", "atom": "N", "proton_affinity_kj_per_mol": 927.9}
{"ion_formed": "NC(=O)c1nn[nH+]c2c(Sc3ccccc3)cccc12", "atom": "N", "proton_affinity_kj_per_mol": 912.8}
{"ion_formed": "NC(=O)c1[nH+]nnc2c(Sc3ccccc3)cccc12", "atom": "N", "proton_affinity_kj_per_mol": 908.3}
{"ion_formed": "NC(=[OH+])c1nnnc2c(Sc3ccccc3)cccc12", "atom": "O", "proton_affinity_kj_per_mol": 850.8}
{"ion_formed": "NC(=O)c1nnnc2c([SH+]c3ccccc3)cccc12", "atom": "S", "proton_affinity_kj_per_mol": 844.2}